# Computed tautomeric equilibria (isolated molecules, 298.15 K, ±0.5 kcal/mol)

| tautomer A | tautomer B | ΔH (A to B) (kcal/mol) | ΔG (A to B) (kcal/mol) | B at equilibrium (%) |
| --- | --- | --- | --- | --- |
| C#CCC=CNC(C=C)SC | C#CCCC=NC(C=C)SC | -3.4 | -3.7 | >99 |